**Bond dissociation enthalpy by substituent (computed, isolated molecules, 298.15 K, ±0.02 eV)**

substituent	molecule	product	bond dissociation enthalpy (eV)
methyl	CC1CN(C=O)CCO1	CC1CN(C=O)C[CH]O1 + [H]	4.218
ethyl	CCC1CN(C=O)CCO1	CCC1CN(C=O)C[CH]O1 + [H]	4.222
isopropyl	CC(C)C1CN(C=O)CCO1	CC(C)C1CN(C=O)C[CH]O1 + [H]	4.225
amino	NC1CN(C=O)CCO1	NC1CN(C=O)C[CH]O1 + [H]	4.236
benzyl	O=CN1CCOC(Cc2ccccc2)C1	O=CN1C[CH]OC(Cc2ccccc2)C1 + [H]	4.237
hydroxymethyl	O=CN1CCOC(CO)C1	O=CN1C[CH]OC(CO)C1 + [H]	4.246
acetoxy	CC(=O)OC1CN(C=O)CCO1	CC(=O)OC1CN(C=O)C[CH]O1 + [H]	4.251
hydroxy	O=CN1CCOC(O)C1	O=CN1C[CH]OC(O)C1 + [H]	4.265
nitro	O=CN1CCOC([N+](=O)[O-])C1	O=CN1C[CH]OC([N+](=O)[O-])C1 + [H]	4.267
methoxy	COC1CN(C=O)CCO1	COC1CN(C=O)C[CH]O1 + [H]	4.279
acetyl	CC(=O)C1CN(C=O)CCO1	CC(=O)C1CN(C=O)C[CH]O1 + [H]	4.281
carboxy	O=CN1CCOC(C(=O)O)C1	O=CN1C[CH]OC(C(=O)O)C1 + [H]	4.330

substituent	molecule	product	bond dissociation enthalpy (eV)
vinyl	C=CC1CC(=O)N([N+](=O)[O-])C1	C=C[C]1CC(=O)N([N+](=O)[O-])C1 + [H]	3.641
phenyl	O=C1CC(c2ccccc2)CN1[N+](=O)[O-]	O=C1C[C](c2ccccc2)CN1[N+](=O)[O-] + [H]	3.714
ethynyl	C#CC1CC(=O)N([N+](=O)[O-])C1	C#C[C]1CC(=O)N([N+](=O)[O-])C1 + [H]	3.781
acetyl	CC(=O)C1CC(=O)N([N+](=O)[O-])C1	CC(=O)[C]1CC(=O)N([N+](=O)[O-])C1 + [H]	3.878
dimethylamino	CN(C)C1CC(=O)N([N+](=O)[O-])C1	CN(C)[C]1CC(=O)N([N+](=O)[O-])C1 + [H]	3.958
amino	NC1CC(=O)N([N+](=O)[O-])C1	N[C]1CC(=O)N([N+](=O)[O-])C1 + [H]	3.975
methylthio	CSC1CC(=O)N([N+](=O)[O-])C1	CS[C]1CC(=O)N([N+](=O)[O-])C1 + [H]	3.989
nitro	O=C1CC([N+](=O)[O-])CN1[N+](=O)[O-]	O=C1C[C]([N+](=O)[O-])CN1[N+](=O)[O-] + [H]	4.118
methyl	CC1CC(=O)N([N+](=O)[O-])C1	C[C]1CC(=O)N([N+](=O)[O-])C1 + [H]	4.205
ethyl	CCC1CC(=O)N([N+](=O)[O-])C1	CC[C]1CC(=O)N([N+](=O)[O-])C1 + [H]	4.222
isopropyl	CC(C)C1CC(=O)N([N+](=O)[O-])C1	CC(C)[C]1CC(=O)N([N+](=O)[O-])C1 + [H]	4.245
H	O=C1CCCN1[N+](=O)[O-]	O=C1C[CH]CN1[N+](=O)[O-] + [H]	4.293

substituent	molecule	product	bond dissociation enthalpy (eV)
propargyl	C#CCc1cc([Si](C)(C)C)[nH]n1	C#CCC1=N[N]C([Si](C)(C)C)=C1 + [H]	4.592
2-oxopropyl	CC(=O)Cc1cc([Si](C)(C)C)[nH]n1	CC(=O)CC1=N[N]C([Si](C)(C)C)=C1 + [H]	4.611
oxiranyl	C[Si](C)(C)c1cc(C2CO2)n[nH]1	C[Si](C)(C)C1=CC(C2CO2)=N[N]1 + [H]	4.613
carboxymethyl	C[Si](C)(C)c1cc(CC(=O)O)n[nH]1	C[Si](C)(C)C1=CC(CC(=O)O)=N[N]1 + [H]	4.633
silyl	C[Si](C)(C)c1cc([SiH3])n[nH]1	C[Si](C)(C)C1=CC([SiH3])=N[N]1 + [H]	4.696
H	C[Si](C)(C)c1ccn[nH]1	C[Si](C)(C)C1=CC=N[N]1 + [H]	4.708
acetyl	CC(=O)c1cc([Si](C)(C)C)[nH]n1	CC(=O)C1=N[N]C([Si](C)(C)C)=C1 + [H]	4.755
difluoromethyl	C[Si](C)(C)c1cc(C(F)F)n[nH]1	C[Si](C)(C)C1=CC(C(F)F)=N[N]1 + [H]	4.805